Conformers (computed, gas phase, atoms numbered as in the SMILES, hydrogens last, from a machine-learned potential, ±0.4 kJ/mol)

CSC[C@@H](O)[C@H](O)c1ccccc1

conformer: shape | relative energy (kJ/mol)
1: C1-S2-C3-C4 72°; S2-C3-C4-O5 56°; C3-C4-O5-H20 -46°; C3-C4-C6-O7 -176°; C4-C6-O7-H22 45°; hydrogen bond O7-H···O5 2.14 Å | 0.00
2: C1-S2-C3-C4 82°; S2-C3-C4-O5 -67°; C3-C4-O5-H20 172°; C3-C4-C6-O7 -179°; C4-C6-O7-H22 174°; hydrogen bond O5-H···O7 2.17 Å | 3.70
3: C1-S2-C3-C4 151°; S2-C3-C4-O5 -61°; C3-C4-O5-H20 42°; C3-C4-C6-O7 -176°; C4-C6-O7-H22 40°; hydrogen bond O7-H···O5 2.14 Å | 4.13
4: C1-S2-C3-C4 73°; S2-C3-C4-O5 58°; C3-C4-O5-H20 -43°; C3-C4-C6-O7 70°; C4-C6-O7-H22 179° | 8.12
5: C1-S2-C3-C4 -76°; S2-C3-C4-O5 167°; C3-C4-O5-H20 77°; C3-C4-C6-O7 -71°; C4-C6-O7-H22 -173°; hydrogen bond O5-H···O7 2.15 Å | 10.90

CSC[C@@H](O)[C@@H](O)c1ccco1

1: C1-S2-C3-C4 86°; S2-C3-C4-O5 -66°; C3-C4-O5-H19 99°; C3-C4-C6-O7 -79°; C4-C6-O7-H21 62°; hydrogen bond O5-H···O7 2.09 Å | 0.00
2: C1-S2-C3-C4 72°; S2-C3-C4-O5 57°; C3-C4-O5-H19 -45°; C3-C4-C6-O7 -175°; C4-C6-O7-H21 41°; hydrogen bond O7-H···O5 2.12 Å | 0.36
3: C1-S2-C3-C4 -178°; S2-C3-C4-O5 174°; C3-C4-O5-H19 65°; C3-C4-C6-O7 -177°; C4-C6-O7-H21 39°; hydrogen bond O7-H···O5 2.20 Å | 1.99
4: C1-S2-C3-C4 -94°; S2-C3-C4-O5 -55°; C3-C4-O5-H19 50°; C3-C4-C6-O7 50°; C4-C6-O7-H21 158° | 2.30
5: C1-S2-C3-C4 -74°; S2-C3-C4-O5 175°; C3-C4-O5-H19 173°; C3-C4-C6-O7 -180°; C4-C6-O7-H21 168°; hydrogen bond O5-H···O7 2.23 Å | 4.04

C[Si](C)(C)[C@@H](O)[C@@H](O)CCC#N

1: C1-Si2-C5-O6 -47°; Si2-C5-O6-H23 178°; Si2-C5-C7-O8 179°; C5-C7-O8-H25 -75°; C5-C7-C9-C10 -179° | 0.00
2: C1-Si2-C5-O6 66°; Si2-C5-O6-H23 -161°; Si2-C5-C7-O8 -54°; C5-C7-O8-H25 -48°; C5-C7-C9-C10 173° | 3.31
3: C1-Si2-C5-O6 -172°; Si2-C5-O6-H23 -72°; Si2-C5-C7-O8 175°; C5-C7-O8-H25 44°; C5-C7-C9-C10 178°; hydrogen bond O8-H···O6 2.21 Å | 4.92
4: C1-Si2-C5-O6 -44°; Si2-C5-O6-H23 47°; Si2-C5-C7-O8 178°; C5-C7-O8-H25 38°; C5-C7-C9-C10 -177°; hydrogen bond O8-H···O6 2.18 Å | 5.83
5: C1-Si2-C5-O6 -49°; Si2-C5-O6-H23 -175°; Si2-C5-C7-O8 -179°; C5-C7-O8-H25 -177°; C5-C7-C9-C10 -60° | 6.75

C[Si](C)(C)[C@@H](O)[C@H](O)CCC#N

1: C1-Si2-C5-O6 43°; Si2-C5-O6-H23 -63°; Si2-C5-C7-O8 -174°; C5-C7-O8-H25 46°; C5-C7-C9-C10 -179°; hydrogen bond O8-H···O6 2.14 Å | 0.00
2: C1-Si2-C5-O6 74°; Si2-C5-O6-H23 62°; Si2-C5-C7-O8 -53°; C5-C7-O8-H25 -177°; C5-C7-C9-C10 -55° | 2.59
3: C1-Si2-C5-O6 -83°; Si2-C5-O6-H23 51°; Si2-C5-C7-O8 -177°; C5-C7-O8-H25 40°; C5-C7-C9-C10 179°; hydrogen bond O8-H···O6 2.15 Å | 2.96
4: C1-Si2-C5-O6 53°; Si2-C5-O6-H23 88°; Si2-C5-C7-O8 -74°; C5-C7-O8-H25 72°; C5-C7-C9-C10 177°; hydrogen bond O6-H···O8 2.21 Å | 3.91
5: C1-Si2-C5-O6 178°; Si2-C5-O6-H23 -45°; Si2-C5-C7-O8 -67°; C5-C7-O8-H25 -44°; C5-C7-C9-C10 178°; hydrogen bond O8-H···O6 2.19 Å | 5.04